Calculated conformers of CC[C@H](Br)C(=O)O (isolated molecules, atoms numbered as in the SMILES, hydrogens last, from a machine-learned potential, ±0.1 kcal/mol):

conformer	shape	energy above the lowest (kcal/mol)
1	C1-C2-C3-Br4 -175°; C2-C3-C5-O6 28°; C3-C5-O7-H14 -178°	0.00
2	C1-C2-C3-Br4 -65°; C2-C3-C5-O6 23°; C3-C5-O7-H14 -178°	0.26
3	C1-C2-C3-Br4 -66°; C2-C3-C5-O6 -129°; C3-C5-O7-H14 179°	0.69
4	C1-C2-C3-Br4 57°; C2-C3-C5-O6 3°; C3-C5-O7-H14 179°	1.42
5	C1-C2-C3-Br4 66°; C2-C3-C5-O6 108°; C3-C5-O7-H14 178°	1.57